## Calculated reaction enthalpies from bond strengths (gas phase, 298.15 K, bond dissociation enthalpies in kJ/mol, machine-learned potential, ±3 kJ/mol)

COC(=O)C(CCOC(C)=O)CC(C)=O + water (O) → COC(=O)C(O)CC(C)=O + ethyl acetate (CCOC(C)=O)
Broken: C-C in COC(=O)C(CCOC(C)=O)CC(C)=O 353.0, O-H in water (O) 496.4
Formed: C-O in COC(=O)C(O)CC(C)=O 379.6, C-H in ethyl acetate (CCOC(C)=O) 430.5
ΔH = 849.4 - 810.1 = 39.3 kJ/mol

COC(=O)CC(C=O)CCC(C)(C)C + hydrogen ([H][H]) → methane (C) + CC(C)(C)CCC(C=O)CC(=O)O
Broken: C-O in COC(=O)CC(C=O)CCC(C)(C)C 369.1, H-H in hydrogen ([H][H]) 435.4
Formed: C-H in methane (C) 438.0, O-H in CC(C)(C)CCC(C=O)CC(=O)O 454.4
ΔH = 804.5 - 892.4 = -87.9 kJ/mol